Reaction energies, calculated (gas phase, 298.15 K, ±2 kJ/mol):

| reaction | type | reaction enthalpy (kJ/mol) |
| --- | --- | --- |
| Oc1coc(CCBr)n1 ⇌ C=Cc1nc(O)co1 + hydrogen bromide, Br | reverse of the addition of hydrogen bromide to the C=C bond | 59 |
| CC(Br)c1nc(O)co1 ⇌ C=Cc1nc(O)co1 + hydrogen bromide, Br | reverse of the addition of hydrogen bromide to the C=C bond | 59 |
| Oc1coc(C2CC=CCC2)n1 ⇌ C=Cc1nc(O)co1 + 1,3-butadiene, C=CC=C | reverse of the Diels-Alder reaction with 1,3-butadiene | 158 |
| Oc1coc(C(Br)CBr)n1 ⇌ C=Cc1nc(O)co1 + bromine, BrBr | reverse of the addition of bromine to the C=C bond | 100 |
| formaldehyde, C=O + CC(F)C=CN ⇌ NC=CC(F)C=O + methane, C | reverse of the exchange of groups with methane | -33 |
| NC=CC(F)(Cl)C=O + hydrogen chloride, Cl ⇌ NC=CC(F)C=O + chlorine, ClCl | reverse of the chlorination of a saturated carbon | 123 |
| N#CC(O)C(F)C=CN ⇌ NC=CC(F)C=O + hydrogen cyanide, C#N | reverse of the addition of hydrogen cyanide to the carbonyl group | 64 |
| NC(Cl)CC(F)C=O ⇌ NC=CC(F)C=O + hydrogen chloride, Cl | reverse of the addition of hydrogen chloride to the C=C bond | 62 |
| CSC1OC(=O)C(N)C1Cl + hydrogen chloride, Cl ⇌ CSC1CC(N)C(=O)O1 + chlorine, ClCl | reverse of the chlorination of a saturated carbon | 118 |
| CS(=O)C1CC(N)C(=O)O1 + water, O ⇌ CSC1CC(N)C(=O)O1 + hydrogen peroxide, OO | reverse of the oxidation of the sulfur atom with hydrogen peroxide | 215 |
| CSC1(Cl)CC(N)C(=O)O1 + hydrogen chloride, Cl ⇌ CSC1CC(N)C(=O)O1 + chlorine, ClCl | reverse of the chlorination of a saturated carbon | 123 |
| CCC(Cl)(OC)OC + hydrogen chloride, Cl ⇌ CCC(OC)OC + chlorine, ClCl | reverse of the chlorination of a saturated carbon | 147 |
| propane, CCC + COCOC ⇌ CCC(OC)OC + methane, C | reverse of the exchange of groups with methane | -29 |
| CCC(OC)OCCl + hydrogen chloride, Cl ⇌ CCC(OC)OC + chlorine, ClCl | reverse of the chlorination of a saturated carbon | 134 |